Bond lengths and angles of CS(=O)(=O)[C@H]1CCNC[C@](CN)(NO)C1 (calculated, isolated molecules, atoms numbered as in the SMILES, hydrogens last):

{"bond": "C1-S2", "length_angstrom": 1.767}
{"bond": "S2=O3", "length_angstrom": 1.441}
{"bond": "S2=O4", "length_angstrom": 1.435}
{"bond": "S2-C5", "length_angstrom": 1.780}
{"bond": "C5-C6", "length_angstrom": 1.520}
{"bond": "C6-C7", "length_angstrom": 1.536}
{"bond": "C7-N8", "length_angstrom": 1.453}
{"bond": "N8-C9", "length_angstrom": 1.453}
{"bond": "C9-C10", "length_angstrom": 1.546}
{"bond": "C10-C11", "length_angstrom": 1.535}
{"bond": "C11-N12", "length_angstrom": 1.460}
{"bond": "C10-N13", "length_angstrom": 1.469}
{"bond": "N13-O14", "length_angstrom": 1.439}
{"bond": "C10-C15", "length_angstrom": 1.520}
{"bond": "C15-C5", "length_angstrom": 1.531}

{"angle": "C1-S2-O3", "value_degrees": 106.9}
{"angle": "C1-S2-O4", "value_degrees": 108.2}
{"angle": "C1-S2-C5", "value_degrees": 105.3}
{"angle": "O3-S2-O4", "value_degrees": 119.4}
{"angle": "O3-S2-C5", "value_degrees": 106.7}
{"angle": "O4-S2-C5", "value_degrees": 109.4}
{"angle": "S2-C5-C6", "value_degrees": 114.4}
{"angle": "S2-C5-C15", "value_degrees": 106.8}
{"angle": "C6-C5-C15", "value_degrees": 111.8}
{"angle": "C5-C6-C7", "value_degrees": 111.3}
{"angle": "C6-C7-N8", "value_degrees": 118.8}
{"angle": "C7-N8-C9", "value_degrees": 116.7}
{"angle": "N8-C9-C10", "value_degrees": 117.7}
{"angle": "C9-C10-C11", "value_degrees": 110.6}